## Calculated enthalpies of isomers (gas phase, 298.15 K)

### C3H3F4N (±0.8 kJ/mol)

{"isomer": "F/C=N\\CC(F)(F)F", "relative_enthalpy_kj_per_mol": 0}
{"isomer": "F/C=N/CC(F)(F)F", "relative_enthalpy_kj_per_mol": 5}

### C12H8BrF3O (±1.1 kJ/mol)

{"isomer": "C=C/C=C(/C(=O)Br)c1ccc(C(F)(F)F)cc1", "relative_enthalpy_kj_per_mol": 0}
{"isomer": "C=C/C=C(\\C(=O)Br)c1ccc(C(F)(F)F)cc1", "relative_enthalpy_kj_per_mol": 6}

### C5H9ClF2O2 (±1.9 kJ/mol)

{"isomer": "COC(Cl)(CC(F)F)OC", "relative_enthalpy_kj_per_mol": 0}
{"isomer": "FC(F)COCOCCCl", "relative_enthalpy_kj_per_mol": 27}

### C9H6N2S (±2 kJ/mol)

{"isomer": "C(#Cc1nccs1)c1ccc[nH]1", "relative_enthalpy_kj_per_mol": 0}
{"isomer": "C#Cc1cc(C#N)cc(SC)n1", "relative_enthalpy_kj_per_mol": 23}
{"isomer": "C=CC#Cc1snc(C)c1C#N", "relative_enthalpy_kj_per_mol": 48}